# Reaction thermochemistry (calculated, isolated molecules, 298.15 K, ±2 kJ/mol)

reaction	ΔH (kJ/mol)
CC(=O)O + CO[SiH2]N → CO[SiH2]NC(C)=O + O	-10
CO[SiH2]NC(=O)CCl + Cl → CO[SiH2]NC(C)=O + ClCl	111
CC + CO[SiH2]NC=O → CO[SiH2]NC(C)=O + C	-39
CC(=O)N[SiH2]OCCl + Cl → CO[SiH2]NC(C)=O + ClCl	131
CO[SiH2]OC(=O)CCl + Cl → CO[SiH2]OC(C)=O + ClCl	96
CC(=O)O[SiH2]OCCl + Cl → CO[SiH2]OC(C)=O + ClCl	129
CC + CO[SiH2]OC=O → CO[SiH2]OC(C)=O + C	-44
CO[SiH2]OC(Cl)C#N + Cl → CO[SiH2]OCC#N + ClCl	110
CO[SiH2]OCC(N)=O → CO[SiH2]OCC#N + O	93
CC#N + CO[SiH2]OC → CO[SiH2]OCC#N + C	1
C#N + CCO[SiH2]OC → CO[SiH2]OCC#N + C	-19
N#CCO[SiH2]OCCl + Cl → CO[SiH2]OCC#N + ClCl	127
S[SiH2]OCCl + Cl → CO[SiH2]S + ClCl	131
CS(=O)(=O)[SiH2]OCCl + Cl → CO[SiH2]S(C)(=O)=O + ClCl	125
CO[SiH2]S(=O)(=O)CCl + Cl → CO[SiH2]S(C)(=O)=O + ClCl	98
CS[SiH2]OCCl + Cl → CO[SiH2]SC + ClCl	130
CO[SiH2]SCCl + Cl → CO[SiH2]SC + ClCl	110
CS(=O)C(Cl)O[SiH3] + Cl → CS(=O)CO[SiH3] + ClCl	123
O=S(CCl)CO[SiH3] + Cl → CS(=O)CO[SiH3] + ClCl	106
N[SiH2]OCSCCl + Cl → CSCO[SiH2]N + ClCl	109
CSC(Cl)O[SiH2]N + Cl → CSCO[SiH2]N + ClCl	121
CS(=O)CO[SiH2]N + O → CSCO[SiH2]N + OO	224